Bond strengths of C#CC1COC(S)C1 (computed, gas phase, 298.15 K, from a machine-learned potential, ±1.9 kJ/mol):

| bond | radicals formed | bond dissociation enthalpy (kJ/mol) |
| --- | --- | --- |
| C-C | [C]#C + SC1C[CH]CO1 | 511.8 |
| C-S | C#CC1C[CH]OC1 + [SH] | 297.8 |
| C-H | [C]#CC1COC(S)C1 + [H] | 558.8 |
| C-H | C#C[C]1COC(S)C1 + [H] | 361.2 |
| C-H | C#CC1[CH]OC(S)C1 + [H] | 401.1 |
| C-H | C#CC1CO[C](S)C1 + [H] | 385.9 |
| S-H | C#CC1COC([S])C1 + [H] | 367.5 |
| C-H | C#CC1[CH]C(S)OC1 + [H] | 412.6 |